Computed conformers (gas phase, atoms numbered as in the SMILES, hydrogens last, from a machine-learned potential, ±0.4 kJ/mol)

**CN(C)CC(=O)Cc1ccc(C(F)(F)F)cc1**

{"conformer": "1", "shape": "C1-N2-C4-C5 -167°; N2-C4-C5-O6 -141°; C4-C5-C7-C8 65°; C5-C7-C8-C9 -101°; C10-C11-C12-F13 26°", "relative_energy_kj_per_mol": 0.0}
{"conformer": "2", "shape": "C1-N2-C4-C5 -166°; N2-C4-C5-O6 -141°; C4-C5-C7-C8 64°; C5-C7-C8-C9 -99°; C10-C11-C12-F13 127°", "relative_energy_kj_per_mol": 0.1}
{"conformer": "3", "shape": "C1-N2-C4-C5 166°; N2-C4-C5-O6 141°; C4-C5-C7-C8 -63°; C5-C7-C8-C9 104°; C10-C11-C12-F13 140°", "relative_energy_kj_per_mol": 0.1}
{"conformer": "4", "shape": "C1-N2-C4-C5 164°; N2-C4-C5-O6 134°; C4-C5-C7-C8 100°; C5-C7-C8-C9 66°; C10-C11-C12-F13 143°", "relative_energy_kj_per_mol": 1.5}
{"conformer": "5", "shape": "C1-N2-C4-C5 -71°; N2-C4-C5-O6 141°; C4-C5-C7-C8 179°; C5-C7-C8-C9 76°; C10-C11-C12-F13 66°", "relative_energy_kj_per_mol": 7.1}

**COC[C@@H]1C[C@@H]1/C=C/C(N)=O**

{"conformer": "1", "shape": "C1-O2-C3-C4 -71°; O2-C3-C4-C5 166°; C5-C6-C7-C8 148°; C7-C8-C9-N10 179°; C8-C9-N10-H23 174°", "relative_energy_kj_per_mol": 0.0}
{"conformer": "2", "shape": "C1-O2-C3-C4 171°; O2-C3-C4-C5 10°; C5-C6-C7-C8 150°; C7-C8-C9-N10 178°; C8-C9-N10-H23 177°", "relative_energy_kj_per_mol": 1.0}
{"conformer": "3", "shape": "C1-O2-C3-C4 -177°; O2-C3-C4-C5 151°; C5-C6-C7-C8 15°; C7-C8-C9-N10 -178°; C8-C9-N10-H23 14°", "relative_energy_kj_per_mol": 2.7}
{"conformer": "4", "shape": "C1-O2-C3-C4 179°; O2-C3-C4-C5 159°; C5-C6-C7-C8 -115°; C7-C8-C9-N10 178°; C8-C9-N10-H23 -14°", "relative_energy_kj_per_mol": 4.9}
{"conformer": "5", "shape": "C1-O2-C3-C4 -179°; O2-C3-C4-C5 -80°; C5-C6-C7-C8 16°; C7-C8-C9-N10 -177°; C8-C9-N10-H23 173°", "relative_energy_kj_per_mol": 5.3}

**COC[C@@H]1C[C@H]1/C=C\C(N)=O**

{"conformer": "1", "shape": "C1-O2-C3-C4 178°; O2-C3-C4-C5 142°; C5-C6-C7-C8 -177°; C7-C8-C9-N10 -29°; C8-C9-N10-H23 -15°; hydrogen bond N10-H···O2 2.16 Å", "relative_energy_kj_per_mol": 0.0}
{"conformer": "2", "shape": "C1-O2-C3-C4 -67°; O2-C3-C4-C5 160°; C5-C6-C7-C8 -155°; C7-C8-C9-N10 176°; C8-C9-N10-H23 6°", "relative_energy_kj_per_mol": 2.1}
{"conformer": "3", "shape": "C1-O2-C3-C4 -179°; O2-C3-C4-C5 -84°; C5-C6-C7-C8 -150°; C7-C8-C9-N10 179°; C8-C9-N10-H23 1°", "relative_energy_kj_per_mol": 4.6}
{"conformer": "4", "shape": "C1-O2-C3-C4 75°; O2-C3-C4-C5 139°; C5-C6-C7-C8 -176°; C7-C8-C9-N10 -28°; C8-C9-N10-H23 -175°; hydrogen bond N10-H···O2 2.17 Å", "relative_energy_kj_per_mol": 4.7}
{"conformer": "5", "shape": "C1-O2-C3-C4 175°; O2-C3-C4-C5 28°; C5-C6-C7-C8 -151°; C7-C8-C9-N10 174°; C8-C9-N10-H23 -13°", "relative_energy_kj_per_mol": 7.6}

**N#Cc1ccc(CNC(=O)CN)cc1**

{"conformer": "1", "shape": "C5-C6-C7-N8 -69°; C6-C7-N8-C9 91°; C7-N8-C9-O10 2°; N8-C9-C11-N12 -11°; C9-C11-N12-H22 -88°", "relative_energy_kj_per_mol": 0.0}
{"conformer": "2", "shape": "C5-C6-C7-N8 -68°; C6-C7-N8-C9 91°; C7-N8-C9-O10 3°; N8-C9-C11-N12 -10°; C9-C11-N12-H22 -90°", "relative_energy_kj_per_mol": 0.0}
{"conformer": "3", "shape": "C5-C6-C7-N8 -103°; C6-C7-N8-C9 -88°; C7-N8-C9-O10 -4°; N8-C9-C11-N12 12°; C9-C11-N12-H22 -154°", "relative_energy_kj_per_mol": 0.1}
{"conformer": "4", "shape": "C5-C6-C7-N8 105°; C6-C7-N8-C9 89°; C7-N8-C9-O10 2°; N8-C9-C11-N12 17°; C9-C11-N12-H22 87°; hydrogen bond N8-H···N12 2.17 Å", "relative_energy_kj_per_mol": 0.2}

**C=C[C@@H](OC(=O)CC#N)c1ccccc1**

{"conformer": "1", "shape": "C1-C2-C3-O4 1°; C2-C3-O4-C5 -153°; C3-O4-C5-O6 2°; O4-C5-C7-C8 -25°; C2-C3-C10-C11 134°", "relative_energy_kj_per_mol": 0.0}
{"conformer": "2", "shape": "C1-C2-C3-O4 123°; C2-C3-O4-C5 -162°; C3-O4-C5-O6 7°; O4-C5-C7-C8 54°; C2-C3-C10-C11 101°", "relative_energy_kj_per_mol": 2.5}
{"conformer": "3", "shape": "C1-C2-C3-O4 0°; C2-C3-O4-C5 -155°; C3-O4-C5-O6 4°; O4-C5-C7-C8 -178°; C2-C3-C10-C11 134°", "relative_energy_kj_per_mol": 3.7}
{"conformer": "4", "shape": "C1-C2-C3-O4 -133°; C2-C3-O4-C5 -155°; C3-O4-C5-O6 4°; O4-C5-C7-C8 -171°; C2-C3-C10-C11 113°", "relative_energy_kj_per_mol": 4.4}

**FC(F)(F)c1cnccc1S**

{"conformer": "1", "shape": "F1-C2-C5-C6 0°; C9-C10-S11-H15 180°", "relative_energy_kj_per_mol": 0.0}
{"conformer": "2", "shape": "F1-C2-C5-C6 10°; C9-C10-S11-H15 8°", "relative_energy_kj_per_mol": 2.0}